Vibrations, computed (gas phase, harmonic)

O=S(=O)(Nc1ccno1)c1ccccc1, C9H8N2O3S:

Vibrational wavenumbers, cm⁻¹: 25, 30, 60, 112, 135, 190, 242, 296, 314, 327, 370, 408, 429, 470, 518, 568, 614, 621, 630, 687, 700, 736, 766, 780, 798, 861, 866, 914, 920, 938, 948, 996, 1015, 1016, 1030, 1046, 1048, 1101, 1118, 1178, 1198, 1211, 1227, 1238, 1326, 1347, 1350, 1424, 1463, 1483, 1516, 1537, 1632, 1637, 1658, 3191, 3201, 3209, 3216, 3223, 3254, 3306, 3580
Zero-point energy: 104.7 kcal/mol
Entropy at 298.15 K (vibrations below 60 cm^-1 counted as 60): 465.1 J/(mol K)
Rotational constants (GHz): 0.783, 0.479, 0.371

CP(C)[C@@H]1C=C[C@@H](c2ccco2)C=C1, C12H15OP:

Vibrational wavenumbers, cm⁻¹: 24, 42, 64, 75, 98, 163, 185, 209, 224, 249, 260, 306, 365, 371, 414, 452, 583, 589, 612, 614, 689, 699, 727, 743, 751, 772, 818, 827, 836, 875, 884, 891, 904, 909, 923, 951, 968, 986, 991, 1000, 1020, 1030, 1103, 1109, 1170, 1182, 1185, 1213, 1226, 1269, 1306, 1311, 1317, 1325, 1349, 1398, 1423, 1438, 1463, 1469, 1480, 1483, 1548, 1636, 1674, 1722, 2992, 3017, 3027, 3030, 3116, 3118, 3122, 3126, 3159, 3160, 3179, 3181, 3254, 3266, 3291
Zero-point energy: 150.0 kcal/mol
Entropy at 298.15 K (vibrations below 60 cm^-1 counted as 60): 494.7 J/(mol K)
Rotational constants (GHz): 1.895, 0.289, 0.286

CS(=O)(=O)[C@H]1CCN(S(C)(=O)=O)C1, C6H13NO4S2:

Vibrational wavenumbers, cm⁻¹: 53, 55, 61, 128, 176, 186, 192, 209, 220, 240, 279, 314, 328, 340, 348, 417, 476, 494, 505, 525, 571, 643, 712, 768, 780, 820, 894, 940, 961, 968, 972, 979, 982, 1008, 1058, 1095, 1123, 1178, 1193, 1201, 1212, 1234, 1243, 1292, 1323, 1338, 1352, 1362, 1369, 1378, 1400, 1405, 1450, 1462, 1463, 1466, 1496, 1519, 1532, 3046, 3054, 3063, 3067, 3077, 3096, 3105, 3134, 3142, 3167, 3171, 3177, 3179
Zero-point energy: 130.3 kcal/mol
Entropy at 298.15 K (vibrations below 60 cm^-1 counted as 60): 486.9 J/(mol K)
Rotational constants (GHz): 1.352, 0.415, 0.389

C[C@]1(C(=O)Nc2ccc3cccnc3c2)CCC[C@H]1O, C16H18N2O2:

Vibrational wavenumbers, cm⁻¹: 19, 30, 51, 73, 82, 125, 152, 177, 184, 202, 222, 250, 290, 316, 322, 340, 403, 412, 433, 439, 479, 507, 531, 544, 553, 561, 590, 619, 666, 674, 732, 770, 771, 782, 782, 793, 802, 836, 840, 896, 905, 927, 942, 943, 960, 963, 971, 980, 984, 996, 1016, 1049, 1062, 1078, 1131, 1138, 1146, 1166, 1189, 1208, 1222, 1235, 1238, 1264, 1266, 1274, 1280, 1307, 1329, 1333, 1351, 1357, 1380, 1387, 1411, 1425, 1427, 1469, 1485, 1485, 1494, 1504, 1508, 1519, 1535, 1574, 1619, 1646, 1675, 1732, 3035, 3036, 3044, 3063, 3078, 3094, 3112, 3113, 3122, 3133, 3162, 3165, 3179, 3188, 3209, 3264, 3631, 3772
Zero-point energy: 198.9 kcal/mol
Entropy at 298.15 K (vibrations below 60 cm^-1 counted as 60): 554.2 J/(mol K)
Rotational constants (GHz): 1.046, 0.148, 0.137